Computed proton affinities (isolated molecules, 298.15 K, from a machine-learned potential, ±2 kJ/mol)

**ON1CCN=N1**

ion formed: atom, proton affinity (kJ/mol)
- [OH2+]N1CCN=N1: O, 725

**N#CC(CN)Oc1ccccc1**

- N#CC(C[NH3+])Oc1ccccc1: N, 890
- [NH+]#CC(CN)Oc1ccccc1: N, 806